**Computed reaction enthalpies from bond strengths (gas phase, 298.15 K, bond dissociation enthalpies in kcal/mol, ±0.6 kcal/mol)**

O=CC1C=CC=CC=C1 + OO (hydrogen peroxide) -> O=C(O)C1C=CC=CC=C1 + O (water)
Broken: C-H in O=CC1C=CC=CC=C1 90.0, O-O in OO (hydrogen peroxide) 50.1
Formed: C-O in O=C(O)C1C=CC=CC=C1 109.7, H-O in O (water) 118.6
ΔH = 140.1 - 228.3 = -88.2 kcal/mol

O=[N+]([O-])c1ccc(C2C=CC=CC=C2)cc1 + N (ammonia) -> Nc1ccc([N+](=O)[O-])cc1 + C1=CC=CCC=C1
Broken: C-C in O=[N+]([O-])c1ccc(C2C=CC=CC=C2)cc1 77.7, N-H in N (ammonia) 107.2
Formed: C-N in Nc1ccc([N+](=O)[O-])cc1 106.7, C-H in C1=CC=CCC=C1 74.4
ΔH = 184.9 - 181.1 = 3.8 kcal/mol